Conformers (calculated, isolated molecules, atoms numbered as in the SMILES, hydrogens last, ±0.4 kJ/mol):

FC(F)[C@H]1Cc2cncc(CSc3ccc4c(n3)CCC4)c2C1:

conformer	shape	relative energy (kJ/mol)
1	F1-C2-C4-C5 -179°; C9-C10-C11-S12 -114°; C10-C11-S12-C13 70°; C11-S12-C13-C14 -168°	0.00
2	F1-C2-C4-C5 179°; C9-C10-C11-S12 -111°; C10-C11-S12-C13 70°; C11-S12-C13-C14 -162°	1.13
3	F1-C2-C4-C5 60°; C9-C10-C11-S12 116°; C10-C11-S12-C13 -68°; C11-S12-C13-C14 161°	1.95
4	F1-C2-C4-C5 180°; C9-C10-C11-S12 115°; C10-C11-S12-C13 -69°; C11-S12-C13-C14 164°	2.01
5	F1-C2-C4-C5 -63°; C9-C10-C11-S12 114°; C10-C11-S12-C13 -70°; C11-S12-C13-C14 166°	2.03

FC(F)[C@H]1Cc2cncnc2[C@H](C(F)F)C1:

conformer	shape	relative energy (kJ/mol)
1	F1-C2-C4-C5 -60°; C11-C12-C13-F14 -68°	0.00
2	F1-C2-C4-C5 64°; C11-C12-C13-F14 -66°	4.22
3	F1-C2-C4-C5 57°; C11-C12-C13-F14 -175°	14.49
4	F1-C2-C4-C5 -63°; C11-C12-C13-F14 -168°	18.82
5	F1-C2-C4-C5 65°; C11-C12-C13-F14 84°	19.30

FC(F)[C@H]1N[C@H]2CCCC[C@H]2CO1:

conformer	shape	relative energy (kJ/mol)
1	F1-C2-C4-N5 55°; C2 on C4 equatorial; C7 on C6 equatorial; C10 on C11 axial; N5 on C6 axial; C12 on C11 equatorial	0.00
2	F1-C2-C4-N5 -55°; C2 on C4 equatorial; C7 on C6 equatorial; C10 on C11 axial; N5 on C6 axial; C12 on C11 equatorial	6.89
3	F1-C2-C4-N5 173°; C2 on C4 equatorial; C7 on C6 equatorial; C10 on C11 axial; N5 on C6 axial; C12 on C11 equatorial	16.27
4	F1-C2-C4-N5 71°	21.11
5	F1-C2-C4-N5 172°	25.74

FC(F)[C@H]1NC[C@H]1Br:

conformer	shape	relative energy (kJ/mol)
1	F1-C2-C4-N5 69°	0.00
2	F1-C2-C4-N5 73°	0.77
3	F1-C2-C4-N5 -178°	11.40
4	F1-C2-C4-N5 -36°	15.82